Distorted molecules, computed positions (Å) and forces (eV/Å, ±0.009). Atoms in the order of the SMILES, hydrogens last

## OCC/C=C\[C@H]1C[C@H]1c1ccc(C(F)(F)F)cc1

Energy above the relaxed shape: 0.291 eV

33
positions, forces
O 4.279 1.136 1.439 0.021 -0.002 -0.001
C 4.065 2.323 0.699 -0.029 0.003 -0.013
C 2.932 2.165 -0.312 0.011 0.008 -0.018
C 1.629 1.911 0.383 -0.008 -0.008 0.011
C 1.066 0.715 0.603 -0.007 0.003 -0.007
C 1.591 -0.589 0.161 0.031 0.022 0.004
C 1.302 -1.808 1.007 0.014 -0.028 0.016
C 0.620 -1.660 -0.315 -0.037 -0.008 -0.005
C -0.834 -1.355 -0.418 -0.289 0.015 0.040
C -1.756 -1.832 0.511 -1.635 -0.113 0.574
C -3.164 -1.560 0.449 4.625 2.421 -4.709
C -3.548 -0.750 -0.671 -0.328 -0.904 1.439
C -4.995 -0.373 -0.769 0.053 0.093 -0.163
F -5.796 -1.323 -0.275 -0.019 -0.014 0.025
F -5.259 0.751 -0.085 -0.032 0.013 0.018
F -5.371 -0.152 -2.033 -0.058 0.018 -0.038
C -2.641 -0.272 -1.611 0.022 -0.166 0.242
C -1.294 -0.575 -1.481 0.014 0.005 0.002
H 3.436 0.889 1.830 -0.015 0.000 0.007
H 3.849 3.164 1.366 0.007 -0.001 0.007
H 5.001 2.532 0.186 0.012 -0.004 -0.007
H 3.183 1.353 -0.994 -0.001 0.010 0.012
H 2.860 3.081 -0.903 0.004 -0.005 0.006
H 1.125 2.782 0.789 0.003 -0.005 -0.004
H 0.127 0.686 1.145 -0.003 0.001 0.003
H 2.550 -0.578 -0.332 -0.005 -0.005 -0.004
H 2.078 -2.552 1.105 -0.015 0.014 0.003
H 0.708 -1.645 1.895 -0.005 0.000 0.002
H 1.003 -2.276 -1.118 -0.003 -0.001 0.008
H -1.417 -2.448 1.332 0.166 -0.026 -0.004
H -3.818 -1.907 1.114 -2.469 -1.324 2.526
H -2.988 0.333 -2.437 -0.032 -0.022 0.044
H -0.584 -0.196 -2.203 0.008 0.009 -0.015

## C[C@H](Br)CO

Energy above the relaxed shape: 0.968 eV

12
positions, forces
C 0.911 1.013 0.347 2.260 5.252 -4.811
C 0.127 0.133 -0.492 -1.201 -1.753 0.284
Br -1.408 1.017 -1.342 0.202 0.049 0.137
C -0.401 -0.924 0.453 -0.458 -0.570 -0.411
O -1.130 -1.941 -0.191 -0.119 -0.162 0.053
H 1.854 0.679 0.638 1.151 -1.100 0.936
H 0.420 1.647 1.010 -1.043 0.346 1.533
H 1.314 1.933 -0.484 -0.934 -2.239 2.182
H 0.650 -0.334 -1.323 0.135 0.166 0.119
H -0.988 -0.441 1.240 0.002 0.016 -0.008
H 0.456 -1.414 0.919 -0.010 0.009 -0.029
H -1.874 -1.524 -0.636 0.018 -0.015 0.016

## O=C/C(=C\C1CC1)C1CC1

Energy above the relaxed shape: 0.262 eV

22
positions, forces
O 2.397 -1.239 -2.014 0.026 0.022 -0.012
C 1.322 -1.238 -1.451 -0.169 -0.163 0.018
C 0.834 -0.124 -0.619 0.882 0.335 -0.471
C -0.365 -0.196 -0.005 0.204 0.211 0.016
C -1.341 -1.294 -0.008 0.017 -0.032 -0.013
C -2.174 -1.490 1.239 0.010 0.036 0.008
C -2.808 -0.925 0.011 0.011 -0.047 -0.002
C 1.813 1.035 -0.554 -4.813 0.315 4.237
C 1.249 2.400 -0.105 0.786 -0.507 -0.355
C 2.072 1.607 0.864 0.237 -0.004 -0.928
H 0.650 -2.103 -1.557 0.017 -0.021 -0.011
H -0.677 0.659 0.590 -0.023 0.012 0.003
H -1.094 -2.194 -0.549 -0.006 0.016 0.008
H -1.984 -0.820 2.064 0.002 -0.005 -0.006
H -2.412 -2.503 1.520 -0.009 -0.028 0.003
H -3.481 -1.553 -0.552 0.004 0.009 -0.001
H -3.048 0.127 0.003 -0.007 0.032 0.001
H 2.565 1.009 -1.203 2.868 -0.062 -2.432
H 1.708 3.251 -0.584 -0.010 0.105 0.115
H 0.194 2.511 0.096 -0.015 -0.161 -0.152
H 3.086 1.922 1.055 -0.025 0.110 0.104
H 1.560 1.155 1.702 0.013 -0.172 -0.131

## CN(C[Si](C)(C)C)C(=O)CCC(=O)O

Energy above the relaxed shape: 0.636 eV

33
positions, forces
C 0.592 0.886 2.178 1.024 -1.300 0.797
N 0.550 0.781 0.749 -0.889 1.108 -0.651
C -0.522 1.634 0.103 0.116 -1.740 1.131
Si -2.087 0.630 -0.279 0.287 -1.052 -0.541
C -1.639 -0.711 -1.578 -1.789 -1.275 3.133
C -2.720 -0.219 1.327 -1.747 1.719 -2.864
C -3.344 1.811 -1.024 1.615 0.384 2.518
C 1.474 0.198 -0.024 -0.313 0.073 -1.055
O 1.400 0.260 -1.272 -0.054 0.111 0.880
C 2.590 -0.574 0.635 -0.008 0.482 -0.884
C 3.502 -1.222 -0.401 0.689 0.167 0.620
C 2.930 -2.456 -1.037 -0.423 -0.446 -0.491
O 3.337 -3.560 -0.793 0.145 -0.177 0.132
O 1.926 -2.277 -1.913 0.112 0.889 0.345
H 0.956 1.840 2.525 -0.229 0.646 -0.058
H -0.379 0.645 2.597 -0.156 0.227 0.066
H 1.307 0.165 2.619 -0.485 0.182 -0.404
H -0.127 2.052 -0.778 0.523 0.520 -1.137
H -0.768 2.419 0.791 0.061 0.510 0.444
H -1.251 -0.314 -2.444 0.776 0.864 -2.030
H -0.904 -1.421 -1.140 -0.456 0.366 -0.344
H -2.601 -1.280 -1.764 1.121 0.513 -0.051
H -2.949 0.535 2.030 -0.365 0.822 0.938
H -3.641 -0.764 1.090 0.181 0.032 0.108
H -2.032 -0.851 1.717 2.096 -2.035 1.139
H -4.208 1.295 -1.233 -2.006 -1.121 -0.846
H -2.937 2.310 -1.853 0.362 0.573 -1.241
H -3.602 2.553 -0.263 0.010 0.098 -0.113
H 3.129 0.106 1.277 0.413 0.201 0.147
H 2.159 -1.304 1.269 -0.371 -0.901 0.715
H 3.780 -0.501 -1.155 -0.117 0.259 -0.301
H 4.431 -1.528 0.081 -0.159 -0.091 0.048
H 1.711 -1.303 -1.894 0.033 -0.610 -0.149

## CC(=O)C[C@H]1NC(=O)[C@H]1c1ccccc1

Energy above the relaxed shape: 0.442 eV

28
positions, forces
C -1.364 2.405 -0.156 -1.865 0.625 -0.124
C -1.622 1.098 -0.841 0.901 0.482 -0.081
O -2.622 0.474 -0.638 -1.130 -0.859 0.025
C -0.518 0.572 -1.755 -0.747 -0.475 0.071
C -0.550 -0.959 -1.831 0.976 0.564 -0.221
N 0.623 -1.511 -2.578 -1.563 0.215 2.132
C 1.097 -2.245 -1.508 -2.585 2.972 -0.898
O 2.055 -2.880 -1.406 3.561 -2.879 0.665
C 0.006 -1.724 -0.577 -0.574 0.310 0.633
C 0.390 -0.915 0.660 -0.901 -0.897 -1.561
C -0.555 -0.695 1.636 -0.196 0.589 1.469
C -0.242 0.102 2.759 0.466 -0.352 -1.115
C 1.003 0.703 2.851 1.158 0.100 0.359
C 1.969 0.443 1.860 -0.273 0.547 0.267
C 1.623 -0.345 0.764 2.563 0.437 -0.237
H -0.976 3.124 -0.876 -0.067 0.153 0.135
H -2.319 2.777 0.365 1.565 -0.538 -0.856
H -0.603 2.199 0.555 0.753 0.040 0.860
H 0.444 0.911 -1.404 0.326 0.133 0.047
H -0.699 1.010 -2.742 0.108 -0.079 0.010
H -1.523 -1.310 -2.156 -0.011 -0.103 -0.097
H 0.822 -1.530 -3.532 0.378 -0.146 -1.542
H -0.675 -2.511 -0.266 -0.076 -0.167 -0.069
H -1.534 -1.136 1.577 -0.154 -0.123 -0.134
H -0.932 0.242 3.546 -0.779 0.082 0.534
H 1.302 1.304 3.735 -0.442 -0.442 -0.728
H 2.967 0.898 1.940 -0.520 -0.335 -0.082
H 2.422 -0.555 0.015 -0.871 0.149 0.538

## NC(=O)CC(=O)O/N=C\[N+](=O)[O-]

Energy above the relaxed shape: 0.569 eV

17
positions, forces
N 0.339 0.539 3.243 -2.255 -1.244 -0.207
C 1.120 0.952 2.275 2.981 2.307 -1.225
O 2.259 1.442 2.436 -1.670 -1.037 0.156
C 0.583 1.038 0.858 0.764 -3.082 -0.577
C -0.477 0.002 0.464 1.614 2.319 -0.269
O -1.346 -0.394 1.142 -1.447 -1.100 1.418
O -0.365 -0.250 -0.865 -0.406 -0.492 -0.029
N -1.414 -1.112 -1.255 1.385 -0.158 -3.211
C -1.219 -1.374 -2.531 -0.119 1.192 3.103
N -0.136 -0.834 -3.346 1.122 2.161 -2.016
O 0.992 -1.281 -3.185 -0.737 -0.336 0.373
O -0.381 0.096 -4.182 -0.442 -2.093 2.032
H 0.707 0.510 4.160 0.206 -0.088 0.715
H -0.545 0.066 2.982 0.966 0.539 0.531
H 1.438 0.904 0.170 -0.380 0.310 0.471
H 0.153 1.971 0.687 -0.677 1.698 -0.175
H -1.914 -2.015 -2.960 -0.903 -0.894 -1.088